A distorted molecule, calculated positions (Å) and forces (eV/Å, ±0.009). Atoms in the order of the SMILES, hydrogens last

CC(C)=CCN

Energy above the relaxed shape: 4.23 eV

atom x y z Fx Fy Fz
C1 1.48 -0.69 1.60 1.30 1.33 -13.23
C2 0.37 -0.03 0.65 4.24 5.15 7.35
C3 0.02 1.55 0.99 10.69 -8.10 8.49
C4 -0.15 -0.68 -0.25 -5.09 -3.84 -4.48
C5 -1.34 -0.16 -1.06 5.35 -2.86 -3.38
N6 -0.93 -0.27 -2.53 1.93 6.68 1.17
H7 2.37 -0.08 1.37 0.24 -0.32 0.21
H8 1.66 -1.70 1.29 0.03 -0.44 -0.15
H9 1.34 -0.63 2.48 -2.45 0.81 11.71
H10 -0.19 1.38 2.11 -0.17 1.04 -1.49
H11 -0.65 1.84 0.49 -8.95 4.42 -6.68
H12 1.02 2.02 0.94 -0.82 0.40 -0.21
H13 0.08 -1.77 -0.28 -0.30 0.76 -0.57
H14 -1.71 0.78 -0.94 -0.59 2.35 0.73
H15 -2.06 -0.84 -1.14 -3.44 -2.62 1.07
H16 -0.75 -1.03 -3.08 0.22 -3.07 -0.54
H17 -0.06 0.38 -2.64 -2.20 -1.69 0.00